Computed bonds broken and formed (gas phase, 298.15 K, bond dissociation enthalpies in kJ/mol, machine-learned potential, ±2 kJ/mol)

CC#CCN=CC=O + water, O -> CC#CCN=CO + formaldehyde, C=O: ΔH 24.8 kJ/mol
  broken: C-C in CC#CCN=CC=O 346.4, O-H in water, O 496.4
  formed: C-O in CC#CCN=CO 449.5, C-H in formaldehyde, C=O 368.5

ClCN(c1ccncc1)C12CCSC1CCCN2 + methane, C -> CN(CCl)c1ccncc1 + C1CNC2CCSC2C1: ΔH 23.2 kJ/mol
  broken: N-C in ClCN(c1ccncc1)C12CCSC1CCCN2 294.7, C-H in methane, C 438.0
  formed: N-C in CN(CCl)c1ccncc1 330.8, C-H in C1CNC2CCSC2C1 378.7